**Computed geometry (isolated molecules, Å, at the energy minimum)**

N#CCSCc1cccs1, C7H7NS2:

17
C7H7NS2
C -0.28 -0.48 -1.23
H -1.98 -1.58 -2.14
C 1.69 0.23 0.22
C -0.27 2.55 0.45
H 1.80 1.04 -0.49
H 2.66 -0.27 0.33
N -0.24 3.24 -0.48
H -1.48 -3.52 -0.44
C -0.27 1.61 1.56
H -0.30 0.43 -1.81
C 0.63 -0.71 -0.24
H -0.98 0.81 1.35
C -1.19 -1.57 -1.40
S 0.37 -2.24 0.50
C -0.95 -2.59 -0.53
S 1.38 0.93 1.87
H -0.57 2.12 2.48

Rotational constants (GHz): 1.674, 0.736, 0.583

N#Cc1ccc(CSCC(=O)O)cc1, C10H9NO2S:

23
C10H9NO2S
C -1.37 -2.38 -0.54
H -1.85 -3.10 -1.19
C 1.74 2.61 -0.08
C -1.24 1.37 -0.03
C 0.12 -1.90 1.30
C -0.12 -0.54 1.14
C -0.26 -4.23 0.62
H 0.37 0.17 1.78
C -0.50 -2.82 0.46
O 2.31 3.73 -0.54
H -2.30 1.58 -0.16
H 2.53 4.27 0.23
C 1.26 1.71 -1.19
S -0.48 2.04 -1.54
H 1.80 1.91 -2.11
H 1.39 0.67 -0.90
H 0.79 -2.25 2.07
O 1.60 2.38 1.10
C -0.99 -0.09 0.15
H -2.26 -0.68 -1.48
N -0.06 -5.36 0.75
C -1.60 -1.02 -0.69
H -0.88 1.94 0.83

Rotational constants (GHz): 1.358, 0.300, 0.270

N#Cc1ccc(CSCC(N)=O)cc1, C10H10N2OS:

24
C10H10N2OS
H 1.19 -1.47 -0.14
S 1.28 -0.51 2.08
N 3.85 0.37 0.59
H 0.41 0.79 -1.34
C -1.58 0.13 -1.76
N -4.76 -0.94 -2.78
H -2.10 0.14 2.07
C -2.81 -0.24 -1.22
C 1.98 -1.18 0.55
C 2.91 -0.23 -0.18
C -1.96 0.15 1.00
H 3.77 0.35 1.59
C 0.40 0.92 1.38
H 2.53 -2.07 0.85
O 2.82 -0.05 -1.38
C -0.54 0.51 -0.91
C -3.00 -0.23 0.17
H 1.12 1.56 0.87
H 4.46 1.05 0.16
C -0.72 0.53 0.47
H -1.44 0.12 -2.83
H 0.03 1.46 2.25
C -3.88 -0.63 -2.08
H -3.96 -0.52 0.58

Rotational constants (GHz): 1.322, 0.314, 0.273

N#Cc1ccc(CSCOC(F)(F)F)cc1, C10H8F3NOS:

24
C10H8F3NOS
S -1.08 2.02 -1.58
H 0.90 1.28 -0.46
F 0.62 3.46 2.64
F 2.07 3.62 1.05
H -0.68 -0.15 1.65
F 1.58 1.70 1.86
C -0.08 -2.49 -1.37
O 0.04 2.78 0.67
C 0.27 -1.94 0.96
C 1.06 2.89 1.53
C 1.30 -3.96 0.03
C 0.49 -2.78 -0.12
C 0.39 2.23 -0.61
H 1.03 2.92 -1.15
C -0.86 -1.35 -1.51
C -1.09 -0.50 -0.43
N 1.95 -4.91 0.16
H -1.28 -1.12 -2.48
C -0.51 -0.81 0.81
H -2.83 0.53 -1.14
H -2.17 1.16 0.37
H 0.72 -2.17 1.92
H 0.10 -3.15 -2.20
C -1.91 0.74 -0.59

Rotational constants (GHz): 0.714, 0.269, 0.216

N#Cc1ccc(CSCc2ccncc2)cc1, C14H12N2S:

29
C14H12N2S
C -3.23 -0.88 -0.41
C 3.47 0.71 0.37
H 0.01 -0.99 -1.50
N -3.38 -1.84 1.80
C 2.45 0.47 1.29
H -0.21 -1.97 0.65
C 3.18 1.29 -0.87
H 3.98 1.47 -1.57
C 1.87 1.62 -1.18
C -2.07 -2.08 1.73
H -1.24 1.50 0.22
C -1.03 -0.75 -1.66
H -3.73 -0.39 -1.23
H 2.68 0.02 2.24
N 5.92 0.07 0.95
C -1.27 -1.75 0.64
C -1.86 -1.13 -0.46
S -1.19 0.99 -2.12
H 0.35 0.62 1.68
H -1.63 -2.56 2.60
C -0.58 1.76 -0.60
H -5.00 -1.07 0.79
C -3.93 -1.25 0.73
H -1.37 -1.30 -2.55
C 0.84 1.39 -0.27
H 1.64 2.06 -2.14
C 4.82 0.35 0.69
H -0.67 2.83 -0.78
C 1.14 0.81 0.96

Rotational constants (GHz): 0.781, 0.240, 0.198

NC(=O)CSCB(O)O, C3H8BNO3S:

17
C3H8BNO3S
H 0.82 1.29 1.96
H 0.13 -0.11 2.82
H -2.78 -0.27 0.70
O -1.16 1.58 0.40
C -1.01 0.60 1.13
B 0.59 -0.35 -1.77
H -1.76 -1.21 1.72
H 2.62 -0.12 -0.91
S 1.31 -0.83 0.92
C 1.59 0.10 -0.63
H 0.34 -1.57 -3.24
H 1.53 1.16 -0.38
O 1.01 -1.34 -2.60
C 0.29 0.34 1.84
H -0.88 0.86 -1.32
O -0.64 0.18 -1.96
N -1.99 -0.32 1.31

Rotational constants (GHz): 1.818, 1.096, 0.828